Reaction thermochemistry (computed, gas phase, 298.15 K, ±0.6 kcal/mol):

reaction: ΔH (kcal/mol)
- C=CCC1CCC1 (allylcyclobutane) + [H][H] (hydrogen) -> C=CCCCCC: -33.7
- C=CCC=CC(C)C + BrBr (bromine) -> CC(C)C=CCC(Br)CBr: -31.0
- C=CCC=CC=O + OO (hydrogen peroxide) -> C=CCC=CC(=O)O + O (water): -86.9